**Computed conformers (isolated molecules, atoms numbered as in the SMILES, hydrogens last, ±0.1 kcal/mol)**

Cc1ccccc1C(=O)Nc1cncnn1

| conformer | shape | relative energy (kcal/mol) |
| --- | --- | --- |
| 1 | C6-C7-C8-O9 139°; C7-C8-N10-C11 -179°; C8-N10-C11-C12 -11° | 0.00 |
| 2 | C6-C7-C8-O9 -41°; C7-C8-N10-C11 -179°; C8-N10-C11-C12 -6° | 1.13 |
| 3 | C6-C7-C8-O9 -123°; C7-C8-N10-C11 13°; C8-N10-C11-C12 28° | 4.51 |
| 4 | C6-C7-C8-O9 -61°; C7-C8-N10-C11 -6°; C8-N10-C11-C12 -30° | 4.75 |

Cc1ccccc1C(C)(C)NS(=O)(=O)c1ccccc1

| conformer | shape | relative energy (kcal/mol) |
| --- | --- | --- |
| 1 | C6-C7-C8-C9 122°; C7-C8-N11-S12 58°; C8-N11-S12-O13 18°; N11-S12-C15-C16 102° | 0.00 |
| 2 | C6-C7-C8-C9 -108°; C7-C8-N11-S12 -69°; C8-N11-S12-O13 -50°; N11-S12-C15-C16 -87° | 1.31 |
| 3 | C6-C7-C8-C9 120°; C7-C8-N11-S12 -169°; C8-N11-S12-O13 -151°; N11-S12-C15-C16 74° | 1.95 |
| 4 | C6-C7-C8-C9 -118°; C7-C8-N11-S12 -43°; C8-N11-S12-O13 65°; N11-S12-C15-C16 98° | 2.45 |
| 5 | C6-C7-C8-C9 -103°; C7-C8-N11-S12 -64°; C8-N11-S12-O13 153°; N11-S12-C15-C16 -59° | 2.83 |

Cc1ccccc1[C@H](C)[C@H]1Cc2ccccc2[C@H]1C(F)(F)F

| conformer | shape | relative energy (kcal/mol) |
| --- | --- | --- |
| 1 | C6-C7-C8-C9 86°; C7-C8-C10-C11 177°; C17-C18-C19-F20 -56° | 0.00 |
| 2 | C6-C7-C8-C9 32°; C7-C8-C10-C11 77°; C17-C18-C19-F20 173° | 1.90 |
| 3 | C6-C7-C8-C9 36°; C7-C8-C10-C11 83°; C17-C18-C19-F20 -179° | 3.07 |

Cc1ccccc1[C@H](C)[C@H]1Cc2ccccc2[C@@H]1C(F)(F)F

| conformer | shape | relative energy (kcal/mol) |
| --- | --- | --- |
| 1 | C6-C7-C8-C9 61°; C7-C8-C10-C11 -166°; C17-C18-C19-F20 61° | 0.00 |
| 2 | C6-C7-C8-C9 30°; C7-C8-C10-C11 71°; C17-C18-C19-F20 61° | 0.78 |
| 3 | C6-C7-C8-C9 35°; C7-C8-C10-C11 64°; C17-C18-C19-F20 -176° | 1.78 |
| 4 | C6-C7-C8-C9 58°; C7-C8-C10-C11 -49°; C17-C18-C19-F20 -61° | 2.30 |
| 5 | C6-C7-C8-C9 -110°; C7-C8-C10-C11 -162°; C17-C18-C19-F20 -60° | 2.44 |